Calculated tautomeric equilibria (gas phase, 298.15 K, ±0.03 eV)

tautomer A: tautomer B | ΔH (A to B) (eV) | ΔG (A to B) (eV) | B at equilibrium (%)
O=[N+]([O-])c1ccc(C(O)(O)CC=C(O)O)cc1: O=C(O)CCC(O)(O)c1ccc([N+](=O)[O-])cc1 | -0.933 | -0.945 | >99
OC(O)=CCC(O)(O)c1ccncc1: O=C(O)CCC(O)(O)c1ccncc1 | -1.035 | -1.035 | >99